Computed positions (Å), relaxed molecules. Atoms in the order of the SMILES, hydrogens last

atom,x (Å),y (Å),z (Å)
F1,-3.898,0.094,0.211
C2,-2.630,-0.103,-0.168
F3,-2.656,-0.905,-1.240
F4,-2.014,-0.745,0.814
C5,-1.989,1.207,-0.536
O6,-1.407,1.960,0.509
C7,-0.540,1.438,-0.503
C8,0.483,0.435,-0.101
C9,0.772,0.202,1.239
C10,1.758,-0.714,1.587
C11,2.455,-1.401,0.600
C12,2.170,-1.164,-0.741
C13,1.192,-0.243,-1.091
H14,-2.600,1.765,-1.237
H15,-0.188,2.197,-1.196
H16,0.214,0.732,1.998
H17,1.978,-0.892,2.629
H18,3.217,-2.116,0.873
H19,2.710,-1.695,-1.513
H20,0.972,-0.055,-2.134

SMILES: FC(F)(F)[C@H]1O[C@H]1c1ccccc1

atom,x (Å),y (Å),z (Å)
N1,4.712,-3.111,0.449
C2,3.782,-2.506,0.118
C3,2.631,-1.751,-0.289
C4,1.362,-2.119,0.165
C5,0.257,-1.382,-0.230
C6,0.389,-0.270,-1.074
Si7,-1.108,0.718,-1.583
O8,-2.042,1.048,-0.278
C9,-1.532,1.721,0.869
C10,-2.607,1.691,1.927
O11,-2.962,0.364,2.257
C12,1.671,0.083,-1.510
C13,2.788,-0.648,-1.129
H14,1.255,-2.973,0.818
H15,-0.722,-1.670,0.134
H16,-1.979,-0.039,-2.495
H17,-0.614,1.953,-2.227
H18,-0.638,1.209,1.235
H19,-1.276,2.754,0.618
H20,-3.478,2.251,1.573
H21,-2.241,2.159,2.839
H22,-3.230,-0.056,1.435
H23,1.802,0.944,-2.153
H24,3.775,-0.371,-1.468

SMILES: N#Cc1ccc([SiH2]OCCO)cc1

atom,x (Å),y (Å),z (Å)
O1,0.469,-1.924,0.663
P2,1.021,-0.874,-0.192
O3,1.986,0.178,0.474
O4,1.929,-1.412,-1.375
C5,-0.231,0.131,-1.013
C6,-1.034,0.986,-0.063
C7,-1.456,0.534,1.260
O8,-0.357,1.461,1.116
H9,1.450,0.788,1.009
H10,1.986,-2.370,-1.336
H11,-0.898,-0.538,-1.557
H12,0.276,0.764,-1.743
H13,-1.630,1.756,-0.539
H14,-2.338,0.972,1.705
H15,-1.168,-0.454,1.591

SMILES: O=P(O)(O)C[C@H]1CO1